**Tautomers, calculated (gas phase, 298.15 K, machine-learned potential, ±0.4 kcal/mol)**

tautomer A: tautomer B, ΔH (A to B) (kcal/mol), ΔG (A to B) (kcal/mol)
- NCC=NC=[N+]([O-])O: NCC=NC[N+](=O)[O-], -8.1, -8.9